## Computed conformers (gas phase, atoms numbered as in the SMILES, hydrogens last, machine-learned potential, ±0.1 kcal/mol)

### COC[C@H](O)[C@H](O)C(C)C

conformer	shape	energy above the lowest (kcal/mol)
1	C1-O2-C3-C4 -177°; O2-C3-C4-O5 71°; C3-C4-O5-H17 -88°; C3-C4-C6-O7 71°; C4-C6-O7-H19 -55°; hydrogen bond O5-H···O7 2.21 Å; hydrogen bond O7-H···O2 1.99 Å	0.00
2	C1-O2-C3-C4 -177°; O2-C3-C4-O5 74°; C3-C4-O5-H17 -90°; C3-C4-C6-O7 71°; C4-C6-O7-H19 -56°; hydrogen bond O5-H···O7 2.16 Å; hydrogen bond O7-H···O2 1.96 Å	0.46
3	C1-O2-C3-C4 -81°; O2-C3-C4-O5 -51°; C3-C4-O5-H17 34°; C3-C4-C6-O7 -65°; C4-C6-O7-H19 176°; hydrogen bond O5-H···O2 2.16 Å	0.58
4	C1-O2-C3-C4 -172°; O2-C3-C4-O5 69°; C3-C4-O5-H17 -55°; C3-C4-C6-O7 -28°; C4-C6-O7-H19 67°; hydrogen bond O7-H···O2 2.21 Å	0.76
5	C1-O2-C3-C4 -77°; O2-C3-C4-O5 -43°; C3-C4-O5-H17 27°; C3-C4-C6-O7 62°; C4-C6-O7-H19 49°; hydrogen bond O5-H···O2 2.05 Å; hydrogen bond O7-H···O5 2.20 Å	1.33

### COC[C@H](O)[C@H](O)C(N)=O

conformer	shape	energy above the lowest (kcal/mol)
1	C1-O2-C3-C4 -178°; O2-C3-C4-O5 -173°; C3-C4-O5-H17 -162°; C3-C4-C6-O7 -59°; C4-C6-O7-H19 29°; hydrogen bond O5-H···O10 1.87 Å; hydrogen bond O7-H···O2 1.84 Å	0.00
2	C1-O2-C3-C4 179°; O2-C3-C4-O5 53°; C3-C4-O5-H17 -37°; C3-C4-C6-O7 -52°; C4-C6-O7-H19 -131°; hydrogen bond O5-H···O2 2.11 Å; hydrogen bond O7-H···O10 1.92 Å; hydrogen bond N9-H···O5 2.02 Å	0.07
3	C1-O2-C3-C4 -179°; O2-C3-C4-O5 -55°; C3-C4-O5-H17 43°; C3-C4-C6-O7 -51°; C4-C6-O7-H19 -130°; hydrogen bond O5-H···O2 2.15 Å; hydrogen bond O7-H···O10 1.92 Å; hydrogen bond N9-H···O5 2.02 Å	0.15
4	C1-O2-C3-C4 -83°; O2-C3-C4-O5 -49°; C3-C4-O5-H17 33°; C3-C4-C6-O7 -54°; C4-C6-O7-H19 -130°; hydrogen bond O5-H···O2 2.12 Å; hydrogen bond O7-H···O10 1.92 Å; hydrogen bond N9-H···O5 2.02 Å	1.17
5	C1-O2-C3-C4 -81°; O2-C3-C4-O5 86°; C3-C4-O5-H17 -174°; C3-C4-C6-O7 -46°; C4-C6-O7-H19 71°; hydrogen bond O5-H···O10 1.98 Å; hydrogen bond O7-H···O2 2.17 Å	1.37